Computed reaction energies (gas phase, 298.15 K, machine-learned potential, ±0.7 kcal/mol):

reaction                                                       ΔH (kcal/mol)  Gibbs energy of reaction (kcal/mol)  log10 K
C=C(COC=CN(C)C)S(C)=O + C=CC=C -> C=C(COC1CC=CCC1N(C)C)S(C)=O  -37.3          -22.0                                16.1
C=C(COC=CN(C)C)S(C)=O + Br -> CN(C)C=COCC(C)(Br)S(C)=O         -17.5          -6.2                                 4.6
C=C(COC=CN(C)C)S(C)=O + Cl -> C=C(COC(Cl)CN(C)C)S(C)=O         -15.1          -3.8                                 2.8
C=C(COC=CN(C)C)S(C)=O + [H][H] -> CC(COC=CN(C)C)S(C)=O         -30.5          -21.9                                16.0
C=C(COC=CN(C)C)S(C)=O + O -> CN(C)C=COCC(C)(O)S(C)=O           -17.3          -5.5                                 4.0
C=C(COC=CN(C)C)S(C)=O + [H][H] -> C=C(COCCN(C)C)S(C)=O         -25.0          -16.2                                11.9
C=C(COC=CN(C)C)S(C)=O + C=CC=C -> CN(C)C=COCC1(S(C)=O)CC=CCC1  -41.6          -26.0                                19.1
C=C(COC=CN(C)C)S(C)=O + Cl -> CN(C)C=COCC(CCl)S(C)=O           -13.5          -2.8                                 2.1